# Computed conformers (isolated molecules, atoms numbered as in the SMILES, hydrogens last, ±0.4 kJ/mol)

## C=CCC(=O)OCSC

conformer	shape	energy above the lowest (kJ/mol)
1	C1-C2-C3-C4 -129°; C2-C3-C4-O5 -9°; C3-C4-O6-C7 179°; C4-O6-C7-S8 96°; O6-C7-S8-C9 -82°	0.0
2	C1-C2-C3-C4 -129°; C2-C3-C4-O5 -16°; C3-C4-O6-C7 178°; C4-O6-C7-S8 -176°; O6-C7-S8-C9 -70°	3.1
3	C1-C2-C3-C4 -129°; C2-C3-C4-O5 -25°; C3-C4-O6-C7 178°; C4-O6-C7-S8 -179°; O6-C7-S8-C9 -70°	3.1
4	C1-C2-C3-C4 -129°; C2-C3-C4-O5 -21°; C3-C4-O6-C7 178°; C4-O6-C7-S8 178°; O6-C7-S8-C9 70°	3.2
5	C1-C2-C3-C4 -128°; C2-C3-C4-O5 -46°; C3-C4-O6-C7 180°; C4-O6-C7-S8 179°; O6-C7-S8-C9 -69°	3.6

## CC(=O)O[C@H](O)/C=C/[SiH3]

conformer	shape	energy above the lowest (kJ/mol)
1	C1-C2-O4-C5 -178°; C2-O4-C5-O6 -66°; O4-C5-O6-H14 71°; O4-C5-C7-C8 -118°; hydrogen bond O6-H···O3 2.14 Å	0.0
2	C1-C2-O4-C5 -178°; C2-O4-C5-O6 -66°; O4-C5-O6-H14 71°; O4-C5-C7-C8 -10°; hydrogen bond O6-H···O3 2.15 Å	0.2
3	C1-C2-O4-C5 178°; C2-O4-C5-O6 59°; O4-C5-O6-H14 -68°; O4-C5-C7-C8 146°; hydrogen bond O6-H···O3 2.07 Å	5.2
4	C1-C2-O4-C5 180°; C2-O4-C5-O6 57°; O4-C5-O6-H14 -67°; O4-C5-C7-C8 -108°; hydrogen bond O6-H···O3 2.07 Å	6.5
5	C1-C2-O4-C5 178°; C2-O4-C5-O6 -152°; O4-C5-O6-H14 -68°; O4-C5-C7-C8 131°	11.2

## CC(=O)O[C@H](O)/C=C\[SiH3]

conformer	shape	energy above the lowest (kJ/mol)
1	C1-C2-O4-C5 -176°; C2-O4-C5-O6 -68°; O4-C5-O6-H14 72°; O4-C5-C7-C8 -19°; hydrogen bond O6-H···O3 2.19 Å	0.0
2	C1-C2-O4-C5 -177°; C2-O4-C5-O6 -69°; O4-C5-O6-H14 71°; O4-C5-C7-C8 -49°; hydrogen bond O6-H···O3 2.18 Å	0.4
3	C1-C2-O4-C5 -179°; C2-O4-C5-O6 57°; O4-C5-O6-H14 -68°; O4-C5-C7-C8 -102°; hydrogen bond O6-H···O3 2.07 Å	10.2
4	C1-C2-O4-C5 -178°; C2-O4-C5-O6 -161°; O4-C5-O6-H14 68°; O4-C5-C7-C8 -108°	11.7
5	C1-C2-O4-C5 179°; C2-O4-C5-O6 -153°; O4-C5-O6-H14 -59°; O4-C5-C7-C8 138°	13.8

## NS(=O)(=O)c1nc(C=O)n(C(F)(F)F)n1

conformer	shape	energy above the lowest (kJ/mol)
1	H16-N1-S2-O3 43°; N1-S2-C5-N6 -46°; N6-C7-C8-O9 178°; C7-N10-C11-F12 62°	0.0
2	H16-N1-S2-O3 -3°; N1-S2-C5-N6 -177°; N6-C7-C8-O9 179°; C7-N10-C11-F12 -59°	2.5
3	H16-N1-S2-O3 -138°; N1-S2-C5-N6 1°; N6-C7-C8-O9 179°; C7-N10-C11-F12 -60°	6.9
4	H16-N1-S2-O3 49°; N1-S2-C5-N6 33°; N6-C7-C8-O9 -1°; C7-N10-C11-F12 176°	11.3
5	H16-N1-S2-O3 0°; N1-S2-C5-N6 -174°; N6-C7-C8-O9 1°; C7-N10-C11-F12 -59°	18.6

## CC(C)(C)n1c(S(N)(=O)=O)nc(C(=O)O)c1Cl

conformer	shape	energy above the lowest (kJ/mol)
1	C1-C2-N5-C6 -119°; N5-C6-S7-N8 180°; C6-S7-N8-H27 -64°; N11-C12-C13-O14 -180°; C12-C13-O15-H29 -180°	0.0
2	C1-C2-N5-C6 -118°; N5-C6-S7-N8 179°; C6-S7-N8-H27 66°; N11-C12-C13-O14 180°; C12-C13-O15-H29 0°; hydrogen bond O15-H···N11 2.09 Å	0.7
3	C1-C2-N5-C6 -120°; N5-C6-S7-N8 -178°; C6-S7-N8-H27 -64°; N11-C12-C13-O14 -1°; C12-C13-O15-H29 -180°	3.6
4	C1-C2-N5-C6 -113°; N5-C6-S7-N8 -79°; C6-S7-N8-H27 -110°; N11-C12-C13-O14 -179°; C12-C13-O15-H29 1°; hydrogen bond O15-H···N11 2.08 Å	24.6

## OB(O)O[C@H](c1ccccn1)c1nnn[nH]1

conformer	shape	energy above the lowest (kJ/mol)
1	H17-O1-B2-O3 161°; O1-B2-O3-H18 -6°; O1-B2-O4-C5 -14°; B2-O4-C5-C6 -158°; O4-C5-C6-C7 79°; hydrogen bond O1-H···N13 1.93 Å; hydrogen bond N16-H···N11 2.11 Å	0.0
2	H17-O1-B2-O3 180°; O1-B2-O3-H18 11°; O1-B2-O4-C5 -146°; B2-O4-C5-C6 43°; O4-C5-C6-C7 174°; hydrogen bond N16-H···O3 1.93 Å	0.2
3	H17-O1-B2-O3 -9°; O1-B2-O3-H18 175°; O1-B2-O4-C5 -19°; B2-O4-C5-C6 76°; O4-C5-C6-C7 16°; hydrogen bond N16-H···N11 2.15 Å	6.0
4	H17-O1-B2-O3 0°; O1-B2-O3-H18 3°; O1-B2-O4-C5 -178°; B2-O4-C5-C6 -93°; O4-C5-C6-C7 105°	19.4
5	H17-O1-B2-O3 -171°; O1-B2-O3-H18 3°; O1-B2-O4-C5 -2°; B2-O4-C5-C6 -57°; O4-C5-C6-C7 151°	21.8